**Conformers, calculated (gas phase, atoms numbered as in the SMILES, hydrogens last, machine-learned potential, ±0.4 kJ/mol)**

**CC(C)[C@H]1C[C@@H](C(F)F)[C@H]2CNCC[C@H]2CO1**

{"conformer": "1", "shape": "C1-C2-C4-C5 -179°; C5-C6-C7-F8 178°; C6 on C10 equatorial; C16 on C15 axial", "energy_above_the_lowest_kj_per_mol": 0.0}
{"conformer": "2", "shape": "C1-C2-C4-C5 57°; C5-C6-C7-F8 178°; C6 on C10 equatorial; C16 on C15 axial", "energy_above_the_lowest_kj_per_mol": 5.7}
{"conformer": "3", "shape": "C1-C2-C4-C5 176°; C5-C6-C7-F8 -68°; C6 on C10 equatorial; C16 on C15 axial", "energy_above_the_lowest_kj_per_mol": 8.0}
{"conformer": "4", "shape": "C1-C2-C4-C5 67°; C5-C6-C7-F8 -179°; C6 on C10 equatorial; C16 on C15 axial", "energy_above_the_lowest_kj_per_mol": 11.9}
{"conformer": "5", "shape": "C1-C2-C4-C5 68°; C5-C6-C7-F8 50°", "energy_above_the_lowest_kj_per_mol": 16.1}

**COCc1ccnc(CN)n1**

{"conformer": "1", "shape": "C1-O2-C3-C4 179°; O2-C3-C4-C5 0°; N7-C8-C9-N10 -32°; C8-C9-N10-H21 -65°", "energy_above_the_lowest_kj_per_mol": 0.0}
{"conformer": "2", "shape": "C1-O2-C3-C4 -180°; O2-C3-C4-C5 -1°; N7-C8-C9-N10 143°; C8-C9-N10-H21 50°", "energy_above_the_lowest_kj_per_mol": 0.5}
{"conformer": "3", "shape": "C1-O2-C3-C4 178°; O2-C3-C4-C5 -1°; N7-C8-C9-N10 -67°; C8-C9-N10-H21 55°", "energy_above_the_lowest_kj_per_mol": 1.1}
{"conformer": "4", "shape": "C1-O2-C3-C4 -78°; O2-C3-C4-C5 -19°; N7-C8-C9-N10 -25°; C8-C9-N10-H21 50°", "energy_above_the_lowest_kj_per_mol": 2.5}
{"conformer": "5", "shape": "C1-O2-C3-C4 -179°; O2-C3-C4-C5 -1°; N7-C8-C9-N10 -35°; C8-C9-N10-H21 47°", "energy_above_the_lowest_kj_per_mol": 2.8}

**C=Cc1cncc2ccccc12**

{"conformer": "1", "shape": "C1-C2-C3-C4 -39°", "energy_above_the_lowest_kj_per_mol": 0.0}
{"conformer": "2", "shape": "C1-C2-C3-C4 0°", "energy_above_the_lowest_kj_per_mol": 4.9}

**COCC(=O)CC(=O)C1CCC1**

{"conformer": "1", "shape": "C1-O2-C3-C4 -167°; O2-C3-C4-O5 -163°; C3-C4-C6-C7 54°; C4-C6-C7-O8 30°; C6-C7-C9-C10 -65°", "energy_above_the_lowest_kj_per_mol": 0.0}
{"conformer": "2", "shape": "C1-O2-C3-C4 171°; O2-C3-C4-O5 162°; C3-C4-C6-C7 -61°; C4-C6-C7-O8 -14°; C6-C7-C9-C10 171°", "energy_above_the_lowest_kj_per_mol": 0.4}
{"conformer": "3", "shape": "C1-O2-C3-C4 169°; O2-C3-C4-O5 162°; C3-C4-C6-C7 -59°; C4-C6-C7-O8 -19°; C6-C7-C9-C10 -144°", "energy_above_the_lowest_kj_per_mol": 2.9}
{"conformer": "4", "shape": "C1-O2-C3-C4 -178°; O2-C3-C4-O5 -166°; C3-C4-C6-C7 179°; C4-C6-C7-O8 -116°; C6-C7-C9-C10 -122°", "energy_above_the_lowest_kj_per_mol": 7.3}
{"conformer": "5", "shape": "C1-O2-C3-C4 -77°; O2-C3-C4-O5 8°; C3-C4-C6-C7 80°; C4-C6-C7-O8 -85°; C6-C7-C9-C10 -76°", "energy_above_the_lowest_kj_per_mol": 7.4}

**O=CCOC(=O)[C@H](O)F**

{"conformer": "1", "shape": "O1-C2-C3-O4 1°; C2-C3-O4-C5 -75°; C3-O4-C5-O6 -4°; O4-C5-C7-O8 -164°; C5-C7-O8-H14 -27°; hydrogen bond O8-H···O6 2.17 Å", "energy_above_the_lowest_kj_per_mol": 0.0}
{"conformer": "2", "shape": "O1-C2-C3-O4 179°; C2-C3-O4-C5 -71°; C3-O4-C5-O6 3°; O4-C5-C7-O8 -160°; C5-C7-O8-H14 -31°; hydrogen bond O8-H···O6 2.20 Å", "energy_above_the_lowest_kj_per_mol": 3.2}
{"conformer": "3", "shape": "O1-C2-C3-O4 173°; C2-C3-O4-C5 175°; C3-O4-C5-O6 2°; O4-C5-C7-O8 -162°; C5-C7-O8-H14 -29°; hydrogen bond O8-H···O6 2.18 Å", "energy_above_the_lowest_kj_per_mol": 5.2}
{"conformer": "4", "shape": "O1-C2-C3-O4 3°; C2-C3-O4-C5 -69°; C3-O4-C5-O6 -19°; O4-C5-C7-O8 -64°; C5-C7-O8-H14 -30°", "energy_above_the_lowest_kj_per_mol": 11.0}

14
O=CCOC(=O)[C@H](O)F conformer 1, 0.0 kJ/mol
O 0.981 0.724 -2.118
C 1.405 1.424 -1.239
C 1.359 1.052 0.224
O 0.777 -0.228 0.418
C -0.547 -0.262 0.283
O -1.255 0.690 0.083
C -1.102 -1.670 0.478
O -2.372 -1.752 0.008
F -1.056 -1.891 1.847
H 1.872 2.402 -1.446
H 0.809 1.820 0.769
H 2.372 0.991 0.615
H -0.483 -2.431 0.011
H -2.761 -0.870 0.068

14
O=CCOC(=O)[C@H](O)F conformer 2, 3.2 kJ/mol
O 2.595 -1.056 -2.068
C 1.957 -0.589 -1.163
C 0.925 0.494 -1.393
O 0.271 0.868 -0.174
C -0.568 -0.047 0.304
O -0.759 -1.133 -0.179
C -1.311 0.441 1.544
O -1.800 -0.609 2.252
F -2.332 1.241 1.058
H 2.101 -0.905 -0.115
H 0.200 0.152 -2.128
H 1.417 1.395 -1.748
H -0.695 1.062 2.187
H -2.001 -1.315 1.624

14
O=CCOC(=O)[C@H](O)F conformer 3, 5.2 kJ/mol
O -1.299 -0.032 -3.601
C -0.521 0.054 -2.688
C -0.970 -0.049 -1.252
O 0.210 -0.077 -0.439
C -0.012 -0.070 0.872
O -1.095 -0.083 1.396
C 1.284 -0.001 1.674
O 1.071 -0.382 2.958
F 1.682 1.325 1.600
H 0.557 0.220 -2.845
H -1.583 0.813 -0.990
H -1.561 -0.950 -1.101
H 2.082 -0.597 1.240
H 0.155 -0.169 3.176

14
O=CCOC(=O)[C@H](O)F conformer 4, 11.0 kJ/mol
O -1.626 0.196 -1.081
C -0.947 -0.587 -1.695
C 0.280 -1.251 -1.116
O 0.445 -0.869 0.234
C 0.780 0.431 0.386
O 1.244 1.117 -0.476
C 0.390 0.895 1.786
O -0.971 0.830 1.952
F 0.848 2.173 1.936
H -1.188 -0.866 -2.733
H 1.146 -0.986 -1.725
H 0.152 -2.332 -1.129
H 0.855 0.282 2.556
H -1.409 0.970 1.104

**CCOCOCc1ccc(C)cc1**

{"conformer": "1", "shape": "C1-C2-O3-C4 -176°; C2-O3-C4-O5 -66°; O3-C4-O5-C6 -63°; C4-O5-C6-C7 94°; O5-C6-C7-C8 -110°", "energy_above_the_lowest_kj_per_mol": 0.0}
{"conformer": "2", "shape": "C1-C2-O3-C4 85°; C2-O3-C4-O5 70°; O3-C4-O5-C6 65°; C4-O5-C6-C7 65°; O5-C6-C7-C8 56°", "energy_above_the_lowest_kj_per_mol": 3.8}
{"conformer": "3", "shape": "C1-C2-O3-C4 -94°; C2-O3-C4-O5 70°; O3-C4-O5-C6 65°; C4-O5-C6-C7 65°; O5-C6-C7-C8 64°", "energy_above_the_lowest_kj_per_mol": 3.9}
{"conformer": "4", "shape": "C1-C2-O3-C4 86°; C2-O3-C4-O5 68°; O3-C4-O5-C6 59°; C4-O5-C6-C7 -94°; O5-C6-C7-C8 115°", "energy_above_the_lowest_kj_per_mol": 6.2}
{"conformer": "5", "shape": "C1-C2-O3-C4 -85°; C2-O3-C4-O5 -69°; O3-C4-O5-C6 -66°; C4-O5-C6-C7 -178°; O5-C6-C7-C8 -123°", "energy_above_the_lowest_kj_per_mol": 7.0}